# Bond lengths and angles, calculated (isolated molecules, atoms numbered as in the SMILES, hydrogens last)

## CN(C)C[C@H]1C[C@](C)(C(N)=O)CC[C@H]1O

{"bond": "C1-N2", "length_angstrom": 1.457}
{"bond": "N2-C3", "length_angstrom": 1.457}
{"bond": "N2-C4", "length_angstrom": 1.474}
{"bond": "C4-C5", "length_angstrom": 1.529}
{"bond": "C5-C6", "length_angstrom": 1.527}
{"bond": "C6-C7", "length_angstrom": 1.532}
{"bond": "C7-C8", "length_angstrom": 1.532}
{"bond": "C7-C9", "length_angstrom": 1.533}
{"bond": "C9-N10", "length_angstrom": 1.360}
{"bond": "C9=O11", "length_angstrom": 1.218}
{"bond": "C7-C12", "length_angstrom": 1.534}
{"bond": "C12-C13", "length_angstrom": 1.524}
{"bond": "C13-C14", "length_angstrom": 1.520}
{"bond": "C14-O15", "length_angstrom": 1.419}
{"bond": "C14-C5", "length_angstrom": 1.532}

{"angle": "C1-N2-C3", "value_degrees": 109.2}
{"angle": "C1-N2-C4", "value_degrees": 111.5}
{"angle": "C3-N2-C4", "value_degrees": 110.8}
{"angle": "N2-C4-C5", "value_degrees": 114.7}
{"angle": "C4-C5-C6", "value_degrees": 114.6}
{"angle": "C4-C5-C14", "value_degrees": 111.4}
{"angle": "C6-C5-C14", "value_degrees": 110.5}
{"angle": "C5-C6-C7", "value_degrees": 112.1}
{"angle": "C6-C7-C8", "value_degrees": 109.4}
{"angle": "C6-C7-C9", "value_degrees": 108.9}
{"angle": "C6-C7-C12", "value_degrees": 108.6}
{"angle": "C8-C7-C9", "value_degrees": 106.3}
{"angle": "C8-C7-C12", "value_degrees": 109.9}
{"angle": "C9-C7-C12", "value_degrees": 113.7}

## CN(C)C[C@H]1C[C@](C)(C(N)=O)CC[C@@H]1O

{"bond": "C1-N2", "length_angstrom": 1.457}
{"bond": "N2-C3", "length_angstrom": 1.455}
{"bond": "N2-C4", "length_angstrom": 1.465}
{"bond": "C4-C5", "length_angstrom": 1.525}
{"bond": "C5-C6", "length_angstrom": 1.528}
{"bond": "C6-C7", "length_angstrom": 1.529}
{"bond": "C7-C8", "length_angstrom": 1.532}
{"bond": "C7-C9", "length_angstrom": 1.534}
{"bond": "C9-N10", "length_angstrom": 1.361}
{"bond": "C9=O11", "length_angstrom": 1.218}
{"bond": "C7-C12", "length_angstrom": 1.532}
{"bond": "C12-C13", "length_angstrom": 1.523}
{"bond": "C13-C14", "length_angstrom": 1.517}
{"bond": "C14-O15", "length_angstrom": 1.414}
{"bond": "C14-C5", "length_angstrom": 1.528}

{"angle": "C1-N2-C3", "value_degrees": 109.7}
{"angle": "C1-N2-C4", "value_degrees": 111.0}
{"angle": "C3-N2-C4", "value_degrees": 110.0}
{"angle": "N2-C4-C5", "value_degrees": 114.1}
{"angle": "C4-C5-C6", "value_degrees": 108.9}
{"angle": "C4-C5-C14", "value_degrees": 111.7}
{"angle": "C6-C5-C14", "value_degrees": 110.3}
{"angle": "C5-C6-C7", "value_degrees": 113.2}
{"angle": "C6-C7-C8", "value_degrees": 109.6}
{"angle": "C6-C7-C9", "value_degrees": 108.6}
{"angle": "C6-C7-C12", "value_degrees": 108.5}
{"angle": "C8-C7-C9", "value_degrees": 106.2}
{"angle": "C8-C7-C12", "value_degrees": 110.1}
{"angle": "C9-C7-C12", "value_degrees": 113.6}

## CN(C)C[C@H]1C[C@@](C)(C(N)=O)CC[C@H]1O

{"bond": "C1-N2", "length_angstrom": 1.456}
{"bond": "N2-C3", "length_angstrom": 1.455}
{"bond": "N2-C4", "length_angstrom": 1.465}
{"bond": "C4-C5", "length_angstrom": 1.528}
{"bond": "C5-C6", "length_angstrom": 1.536}
{"bond": "C6-C7", "length_angstrom": 1.537}
{"bond": "C7-C8", "length_angstrom": 1.535}
{"bond": "C7-C9", "length_angstrom": 1.536}
{"bond": "C9-N10", "length_angstrom": 1.360}
{"bond": "C9=O11", "length_angstrom": 1.220}
{"bond": "C7-C12", "length_angstrom": 1.529}
{"bond": "C12-C13", "length_angstrom": 1.523}
{"bond": "C13-C14", "length_angstrom": 1.519}
{"bond": "C14-O15", "length_angstrom": 1.423}
{"bond": "C14-C5", "length_angstrom": 1.528}

{"angle": "C1-N2-C3", "value_degrees": 109.5}
{"angle": "C1-N2-C4", "value_degrees": 109.0}
{"angle": "C3-N2-C4", "value_degrees": 111.9}
{"angle": "N2-C4-C5", "value_degrees": 113.2}
{"angle": "C4-C5-C6", "value_degrees": 114.9}
{"angle": "C4-C5-C14", "value_degrees": 111.4}
{"angle": "C6-C5-C14", "value_degrees": 109.4}
{"angle": "C5-C6-C7", "value_degrees": 116.7}
{"angle": "C6-C7-C8", "value_degrees": 108.4}
{"angle": "C6-C7-C9", "value_degrees": 116.2}
{"angle": "C6-C7-C12", "value_degrees": 109.4}
{"angle": "C8-C7-C9", "value_degrees": 104.4}
{"angle": "C8-C7-C12", "value_degrees": 109.3}
{"angle": "C9-C7-C12", "value_degrees": 108.9}

## CN(C)C[C@H]1CS[C@@H](C(F)(F)F)C[C@H]1Br

{"bond": "C1-N2", "length_angstrom": 1.454}
{"bond": "N2-C3", "length_angstrom": 1.453}
{"bond": "N2-C4", "length_angstrom": 1.458}
{"bond": "C4-C5", "length_angstrom": 1.526}
{"bond": "C5-C6", "length_angstrom": 1.531}
{"bond": "C6-S7", "length_angstrom": 1.807}
{"bond": "S7-C8", "length_angstrom": 1.814}
{"bond": "C8-C9", "length_angstrom": 1.515}
{"bond": "C9-F10", "length_angstrom": 1.340}
{"bond": "C9-F11", "length_angstrom": 1.335}
{"bond": "C9-F12", "length_angstrom": 1.334}
{"bond": "C8-C13", "length_angstrom": 1.530}
{"bond": "C13-C14", "length_angstrom": 1.520}
{"bond": "C14-Br15", "length_angstrom": 1.958}
{"bond": "C14-C5", "length_angstrom": 1.525}

{"angle": "C1-N2-C3", "value_degrees": 109.6}
{"angle": "C1-N2-C4", "value_degrees": 111.4}
{"angle": "C3-N2-C4", "value_degrees": 109.9}
{"angle": "N2-C4-C5", "value_degrees": 111.8}
{"angle": "C4-C5-C6", "value_degrees": 111.3}
{"angle": "C4-C5-C14", "value_degrees": 114.2}
{"angle": "C6-C5-C14", "value_degrees": 108.4}
{"angle": "C5-C6-S7", "value_degrees": 113.8}
{"angle": "C6-S7-C8", "value_degrees": 96.5}
{"angle": "S7-C8-C9", "value_degrees": 109.2}
{"angle": "S7-C8-C13", "value_degrees": 112.6}
{"angle": "C9-C8-C13", "value_degrees": 110.6}
{"angle": "C8-C9-F10", "value_degrees": 110.4}
{"angle": "C8-C9-F11", "value_degrees": 112.3}

## CN(C)C[C@H]1CS[C@@H](C(F)(F)F)C[C@@H]1Br

{"bond": "C1-N2", "length_angstrom": 1.453}
{"bond": "N2-C3", "length_angstrom": 1.453}
{"bond": "N2-C4", "length_angstrom": 1.453}
{"bond": "C4-C5", "length_angstrom": 1.531}
{"bond": "C5-C6", "length_angstrom": 1.526}
{"bond": "C6-S7", "length_angstrom": 1.810}
{"bond": "S7-C8", "length_angstrom": 1.816}
{"bond": "C8-C9", "length_angstrom": 1.514}
{"bond": "C9-F10", "length_angstrom": 1.337}
{"bond": "C9-F11", "length_angstrom": 1.334}
{"bond": "C9-F12", "length_angstrom": 1.340}
{"bond": "C8-C13", "length_angstrom": 1.524}
{"bond": "C13-C14", "length_angstrom": 1.519}
{"bond": "C14-Br15", "length_angstrom": 1.969}
{"bond": "C14-C5", "length_angstrom": 1.525}

{"angle": "C1-N2-C3", "value_degrees": 110.0}
{"angle": "C1-N2-C4", "value_degrees": 111.6}
{"angle": "C3-N2-C4", "value_degrees": 109.9}
{"angle": "N2-C4-C5", "value_degrees": 113.5}
{"angle": "C4-C5-C6", "value_degrees": 110.8}
{"angle": "C4-C5-C14", "value_degrees": 110.8}
{"angle": "C6-C5-C14", "value_degrees": 112.2}
{"angle": "C5-C6-S7", "value_degrees": 114.2}
{"angle": "C6-S7-C8", "value_degrees": 97.0}
{"angle": "S7-C8-C9", "value_degrees": 108.8}
{"angle": "S7-C8-C13", "value_degrees": 112.2}
{"angle": "C9-C8-C13", "value_degrees": 110.6}
{"angle": "C8-C9-F10", "value_degrees": 112.4}
{"angle": "C8-C9-F11", "value_degrees": 112.0}

## CN(C)CCN(C)c1nnco1

{"bond": "C1-N2", "length_angstrom": 1.452}
{"bond": "N2-C3", "length_angstrom": 1.452}
{"bond": "N2-C4", "length_angstrom": 1.452}
{"bond": "C4-C5", "length_angstrom": 1.524}
{"bond": "C5-N6", "length_angstrom": 1.456}
{"bond": "N6-C7", "length_angstrom": 1.453}
{"bond": "N6-C8", "length_angstrom": 1.358}
{"bond": "C8:N9", "length_angstrom": 1.297}
{"bond": "N9:N10", "length_angstrom": 1.406}
{"bond": "N10:C11", "length_angstrom": 1.279}
{"bond": "C11:O12", "length_angstrom": 1.365}
{"bond": "O12:C8", "length_angstrom": 1.355}

{"angle": "C1-N2-C3", "value_degrees": 110.0}
{"angle": "C1-N2-C4", "value_degrees": 111.4}
{"angle": "C3-N2-C4", "value_degrees": 111.2}
{"angle": "N2-C4-C5", "value_degrees": 112.0}
{"angle": "C4-C5-N6", "value_degrees": 113.5}
{"angle": "C5-N6-C7", "value_degrees": 116.7}
{"angle": "C5-N6-C8", "value_degrees": 118.3}
{"angle": "C7-N6-C8", "value_degrees": 114.2}
{"angle": "N6-C8-N9", "value_degrees": 127.8}
{"angle": "N6-C8-O12", "value_degrees": 118.4}
{"angle": "N9-C8-O12", "value_degrees": 113.6}
{"angle": "C8-N9-N10", "value_degrees": 105.3}
{"angle": "N9-N10-C11", "value_degrees": 106.2}
{"angle": "N10-C11-O12", "value_degrees": 113.6}